Effects of one substituent (computed, gas phase, 298.15 K, ±2 kJ/mol)

**Bond dissociation enthalpy**

substituent: molecule, product, bond dissociation enthalpy (kJ/mol)
trifluoromethyl: FC(F)(F)CNc1cccc(C(F)(F)F)c1, FC(F)(F)CNc1[c]c(C(F)(F)F)ccc1 + [H], 475
ethyl: CCc1cccc(NCC(F)(F)F)c1, CCc1[c]c(NCC(F)(F)F)ccc1 + [H], 468
fluoro: Fc1cccc(NCC(F)(F)F)c1, Fc1[c]c(NCC(F)(F)F)ccc1 + [H], 481
bromo: FC(F)(F)CNc1cccc(Br)c1, FC(F)(F)CNc1[c]c(Br)ccc1 + [H], 474
vinyl: C=Cc1cccc(NCC(F)(F)F)c1, C=Cc1[c]c(NCC(F)(F)F)ccc1 + [H], 467
acetamido: CC(=O)Nc1cccc(NCC(F)(F)F)c1, CC(=O)Nc1[c]c(NCC(F)(F)F)ccc1 + [H], 467
chloro: FC(F)(F)CNc1cccc(Cl)c1, FC(F)(F)CNc1[c]c(Cl)ccc1 + [H], 476
dimethylamino: CN(C)c1cccc(NCC(F)(F)F)c1, CN(C)c1[c]c(NCC(F)(F)F)ccc1 + [H], 465
methoxycarbonyl: COC(=O)c1cccc(NCC(F)(F)F)c1, COC(=O)c1[c]c(NCC(F)(F)F)ccc1 + [H], 474
hydroxy: Oc1cccc(NCC(F)(F)F)c1, Oc1[c]c(NCC(F)(F)F)ccc1 + [H], 475
phenyl: FC(F)(F)CNc1cccc(-c2ccccc2)c1, FC(F)(F)CNc1[c]c(-c2ccccc2)ccc1 + [H], 469
methoxy: COc1cccc(NCC(F)(F)F)c1, COc1[c]c(NCC(F)(F)F)ccc1 + [H], 470
cyano: N#Cc1cccc(NCC(F)(F)F)c1, N#Cc1[c]c(NCC(F)(F)F)ccc1 + [H], 477
tert-butyl: CC(C)(C)c1cccc(NCC(F)(F)F)c1, CC(C)(C)c1[c]c(NCC(F)(F)F)ccc1 + [H], 462
cyclopropyl: FC(F)(F)CNc1cccc(C2CC2)c1, FC(F)(F)CNc1[c]c(C2CC2)ccc1 + [H], 468
carboxy: O=C(O)c1cccc(NCC(F)(F)F)c1, O=C(O)c1[c]c(NCC(F)(F)F)ccc1 + [H], 474
amino: Nc1cccc(NCC(F)(F)F)c1, Nc1[c]c(NCC(F)(F)F)ccc1 + [H], 473
methylthio: CSc1cccc(NCC(F)(F)F)c1, CSc1[c]c(NCC(F)(F)F)ccc1 + [H], 472
ethynyl: C#Cc1cccc(NCC(F)(F)F)c1, C#Cc1[c]c(NCC(F)(F)F)ccc1 + [H], 474
nitro: O=[N+]([O-])c1cccc(NCC(F)(F)F)c1, O=[N+]([O-])c1[c]c(NCC(F)(F)F)ccc1 + [H], 481

substituent: molecule, product, bond dissociation enthalpy (kJ/mol)
methoxy: COCOC(=O)CO, COC[O] + O=[C]CO, 411
methyl: CCOC(=O)CO, CC[O] + O=[C]CO, 426
acetoxy: CC(=O)OCOC(=O)CO, CC(=O)OC[O] + O=[C]CO, 409
H: COC(=O)CO, C[O] + O=[C]CO, 426
ethyl: CCCOC(=O)CO, CCC[O] + O=[C]CO, 426
dimethylamino: CN(C)COC(=O)CO, CN(C)C[O] + O=[C]CO, 424
nitro: O=C(CO)OC[N+](=O)[O-], O=[C]CO + [O]C[N+](=O)[O-], 416
tert-butyl: CC(C)(C)COC(=O)CO, CC(C)(C)C[O] + O=[C]CO, 423
aminomethyl: NCCOC(=O)CO, NCC[O] + O=[C]CO, 425
isopropyl: CC(C)COC(=O)CO, CC(C)C[O] + O=[C]CO, 425
hydroxymethyl: O=C(CO)OCCO, O=[C]CO + [O]CCO, 423
benzyl: O=C(CO)OCCc1ccccc1, O=[C]CO + [O]CCc1ccccc1, 426
methylthio: CSCOC(=O)CO, CSC[O] + O=[C]CO, 412
fluoro: O=C(CO)OCF, O=[C]CO + [O]CF, 400
ethynyl: C#CCOC(=O)CO, C#CC[O] + O=[C]CO, 423
formyl: O=CCOC(=O)CO, [O]CC=O + O=[C]CO, 423
carboxy: O=C(O)COC(=O)CO, [O]CC(=O)O + O=[C]CO, 428
cyano: N#CCOC(=O)CO, N#CC[O] + O=[C]CO, 422
phenyl: O=C(CO)OCc1ccccc1, O=[C]CO + [O]Cc1ccccc1, 425
chloro: O=C(CO)OCCl, O=[C]CO + [O]CCl, 407

**Deprotonation enthalpy**

substituent: molecule, product, deprotonation enthalpy (kJ/mol)
dimethylphosphino: CP(C)CC(=O)CC(O)C=O, CP(C)CC(=O)CC([O-])C=O, 1494
acetamido: CC(=O)NCC(=O)CC(O)C=O, CC(=O)NCC(=O)CC([O-])C=O, 1462
H: CC(=O)CC(O)C=O, CC(=O)CC([O-])C=O, 1490
phenoxy: O=CC(O)CC(=O)COc1ccccc1, O=CC([O-])CC(=O)COc1ccccc1, 1466
trimethylsilyl: C[Si](C)(C)CC(=O)CC(O)C=O, C[Si](C)(C)CC(=O)CC([O-])C=O, 1509
4-aminophenyl: Nc1ccc(CC(=O)CC(O)C=O)cc1, Nc1ccc(CC(=O)CC([O-])C=O)cc1, 1472
chloromethyl: O=CC(O)CC(=O)CCCl, O=CC([O-])CC(=O)CCCl, 1466